# Conformers (computed, isolated molecules, atoms numbered as in the SMILES, hydrogens last, from a machine-learned potential, ±0.4 kJ/mol)

## C/C=C\C(=O)OCS

conformer: shape | relative energy (kJ/mol)
1: C2-C3-C4-O5 -3°; C3-C4-O6-C7 -179°; C4-O6-C7-S8 78°; O6-C7-S8-H16 -79° | 0.0
2: C2-C3-C4-O5 168°; C3-C4-O6-C7 179°; C4-O6-C7-S8 -78°; O6-C7-S8-H16 78° | 6.3
3: C2-C3-C4-O5 0°; C3-C4-O6-C7 -179°; C4-O6-C7-S8 -172°; O6-C7-S8-H16 -73° | 9.5
4: C2-C3-C4-O5 7°; C3-C4-O6-C7 180°; C4-O6-C7-S8 177°; O6-C7-S8-H16 74° | 9.6
5: C2-C3-C4-O5 -175°; C3-C4-O6-C7 178°; C4-O6-C7-S8 -79°; O6-C7-S8-H16 -78° | 11.7

## C#C/C=C/CC#N

conformer: shape; relative energy (kJ/mol)
1: C3-C4-C5-C6 0°; 0.0
2: C3-C4-C5-C6 122°; 3.9

## Nc1ccc(CC(O)O)cc1

conformer: shape | relative energy (kJ/mol)
1: H12-N1-C2-C3 157°; C4-C5-C6-C7 98°; C5-C6-C7-O8 71°; C6-C7-O8-H19 -173°; C6-C7-O9-H20 48° | 0.0
2: H12-N1-C2-C3 26°; C4-C5-C6-C7 88°; C5-C6-C7-O8 63°; C6-C7-O8-H19 -52°; C6-C7-O9-H20 52° | 5.9
3: H12-N1-C2-C3 -28°; C4-C5-C6-C7 78°; C5-C6-C7-O8 169°; C6-C7-O8-H19 59°; C6-C7-O9-H20 176° | 6.4
4: H12-N1-C2-C3 -28°; C4-C5-C6-C7 85°; C5-C6-C7-O8 -174°; C6-C7-O8-H19 -179°; C6-C7-O9-H20 57° | 8.1
5: H12-N1-C2-C3 156°; C4-C5-C6-C7 87°; C5-C6-C7-O8 179°; C6-C7-O8-H19 -171°; C6-C7-O9-H20 -63° | 9.8

## NC(=O)CCc1cccc(C(=O)O)c1

1: H15-N1-C2-O3 174°; N1-C2-C4-C5 141°; C2-C4-C5-C6 -68°; C4-C5-C6-C7 92°; C9-C10-C11-O12 -179° | 0.0
2: H15-N1-C2-O3 4°; N1-C2-C4-C5 139°; C2-C4-C5-C6 -68°; C4-C5-C6-C7 91°; C9-C10-C11-O12 0° | 0.8
3: H15-N1-C2-O3 5°; N1-C2-C4-C5 135°; C2-C4-C5-C6 -68°; C4-C5-C6-C7 -87°; C9-C10-C11-O12 1° | 2.5

## NC(=O)[C@H]1C[C@@H](Cl)C1

1: H9-N1-C2-O3 179°; N1-C2-C4-C5 130° | 0.0
2: H9-N1-C2-O3 179°; N1-C2-C4-C5 -52° | 7.4
3: H9-N1-C2-O3 -179°; N1-C2-C4-C5 -52° | 9.8
4: H9-N1-C2-O3 8°; N1-C2-C4-C5 51° | 13.1

## NC(=O)[C@H]1C[C@H](Cl)C1

1: H9-N1-C2-O3 179°; N1-C2-C4-C5 132° | 0.0
2: H9-N1-C2-O3 180°; N1-C2-C4-C5 130° | 2.6
3: H9-N1-C2-O3 -180°; N1-C2-C4-C5 -53° | 17.0